Vibrations, calculated (gas phase, harmonic)

CP(C)[C@@H]1COCO1, C5H11O2P:

Vibrational wavenumbers, cm⁻¹: 45, 81, 160, 187, 203, 207, 255, 292, 330, 394, 643, 700, 732, 735, 750, 832, 876, 908, 967, 974, 987, 1000, 1043, 1082, 1120, 1192, 1218, 1279, 1291, 1312, 1315, 1332, 1360, 1420, 1462, 1471, 1476, 1484, 1526, 1548, 2974, 3021, 3035, 3037, 3038, 3120, 3126, 3127, 3130, 3132, 3136
Zero-point energy: 100.2 kcal/mol
Entropy at 298.15 K (vibrations below 60 cm^-1 counted as 60): 396.8 J/(mol K)
Rotational constants (GHz): 3.093, 1.259, 1.169

CS(=O)(=O)[C@@H]1COCO1, C4H8O4S:

Vibrational wavenumbers, cm⁻¹: 71, 89, 161, 188, 225, 276, 285, 338, 384, 505, 528, 677, 743, 758, 799, 944, 959, 971, 982, 1007, 1068, 1106, 1128, 1186, 1197, 1231, 1269, 1299, 1314, 1350, 1375, 1379, 1429, 1458, 1466, 1519, 1549, 3040, 3058, 3064, 3101, 3158, 3162, 3170, 3183
Zero-point energy: 83.1 kcal/mol
Entropy at 298.15 K (vibrations below 60 cm^-1 counted as 60): 389.7 J/(mol K)
Rotational constants (GHz): 2.815, 1.122, 1.011

C[S@@](=O)[C@@H]1COCO1, C4H8O3S:

Vibrational wavenumbers, cm⁻¹: 69, 93, 158, 214, 248, 269, 307, 365, 388, 678, 716, 742, 790, 940, 948, 966, 989, 1008, 1035, 1102, 1108, 1135, 1190, 1212, 1263, 1291, 1297, 1330, 1359, 1427, 1458, 1473, 1516, 1553, 3009, 3032, 3044, 3071, 3143, 3149, 3151, 3164
Zero-point energy: 79.2 kcal/mol
Entropy at 298.15 K (vibrations below 60 cm^-1 counted as 60): 379.0 J/(mol K)
Rotational constants (GHz): 3.483, 1.325, 1.080